## Enthalpies of homolysis, computed (isolated molecules, 298.15 K, some bonds left out, from a machine-learned potential, ±3 kJ/mol)

### CSc1snnc1C

| bond | radicals formed | enthalpy of homolysis (kJ/mol) |
| --- | --- | --- |
| C-S | methyl radical ([CH3]) + Cc1nnsc1[S] | 277 |
| C-H | [CH2]c1nnsc1SC + hydrogen atom ([H]) | 380 |
| C-S | C[S] + Cc1[c]snn1 | 385 |
| C-H | [CH2]Sc1snnc1C + hydrogen atom ([H]) | 398 |
| C-C | CSc1[c]nns1 + methyl radical ([CH3]) | 459 |

### CSc1snnc1NS(=O)(=O)c1nn[nH]n1

| bond | radicals formed | enthalpy of homolysis (kJ/mol) |
| --- | --- | --- |
| N-S | CSc1snnc1[NH] + O=[S](=O)c1nn[nH]n1 | 258 |
| C-S | methyl radical ([CH3]) + O=S(=O)(Nc1nnsc1[S])c1nn[nH]n1 | 270 |
| C-S | CSc1snnc1N[S](=O)=O + [c]1nn[nH]n1 | 357 |
| N-H | CSc1snnc1[N]S(=O)(=O)c1nn[nH]n1 + hydrogen atom ([H]) | 376 |
| C-S | C[S] + O=S(=O)(Nc1[c]snn1)c1nn[nH]n1 | 388 |
| C-H | [CH2]Sc1snnc1NS(=O)(=O)c1nn[nH]n1 + hydrogen atom ([H]) | 399 |
| C-N | CSc1[c]nns1 + [NH]S(=O)(=O)c1nn[nH]n1 | 456 |
| N-H | CSc1snnc1NS(=O)(=O)C1=N[N]N=N1 + hydrogen atom ([H]) | 466 |

### C[Si](C)(C)C(=NO)C(CF)(CCl)c1ncncn1

| bond | radicals formed | enthalpy of homolysis (kJ/mol) |
| --- | --- | --- |
| N-O | C[Si](C)(C)C(=[N])C(CF)(CCl)c1ncncn1 + hydroxyl radical ([OH]) | 240 |
| C-C | C[Si](C)(C)C(=NO)[C](CF)c1ncncn1 + [CH2]Cl | 311 |
| C-C | C[Si](C)(C)C(=NO)[C](CCl)c1ncncn1 + [CH2]F | 314 |
| O-H | C[Si](C)(C)C(=N[O])C(CF)(CCl)c1ncncn1 + hydrogen atom ([H]) | 340 |
| C-Cl | [CH2]C(CF)(C(=NO)[Si](C)(C)C)c1ncncn1 + chlorine atom ([Cl]) | 357 |
| C-C | C[Si](C)(C)C(=NO)[C](CF)CCl + [c]1ncncn1 | 383 |
| C-Si | methyl radical ([CH3]) + C[Si](C)C(=NO)C(CF)(CCl)c1ncncn1 | 385 |
| C-Si | C[Si](C)C + ON=[C]C(CF)(CCl)c1ncncn1 | 404 |
| C-H | C[Si](C)(C)C(=NO)C([CH]Cl)(CF)c1ncncn1 + hydrogen atom ([H]) | 408 |
| C-H | [CH2][Si](C)(C)C(=NO)C(CF)(CCl)c1ncncn1 + hydrogen atom ([H]) | 419 |
| C-H | C[Si](C)(C)C(=NO)C([CH]F)(CCl)c1ncncn1 + hydrogen atom ([H]) | 420 |
| C-H | C[Si](C)(C)C(=NO)C(CF)(CCl)c1n[c]ncn1 + hydrogen atom ([H]) | 452 |
| C-F | [CH2]C(CCl)(C(=NO)[Si](C)(C)C)c1ncncn1 + fluorine atom ([F]) | 471 |

### C[Si](C)(C)C(=Nc1ccnc(C(N)=O)c1)c1ccccc1

| bond | radicals formed | enthalpy of homolysis (kJ/mol) |
| --- | --- | --- |
| C-Si | C[Si](C)C + NC(=O)c1cc(N=[C]c2ccccc2)ccn1 | 356 |
| C-N | C[Si](C)(C)C(=[N])c1ccccc1 + NC(=O)c1c[c]ccn1 | 359 |
| C-Si | methyl radical ([CH3]) + C[Si](C)C(=Nc1ccnc(C(N)=O)c1)c1ccccc1 | 378 |
| C-C | C[Si](C)(C)[C]=Nc1ccnc(C(N)=O)c1 + phenyl radical ([c]1ccccc1) | 400 |
| C-H | [CH2][Si](C)(C)C(=Nc1ccnc(C(N)=O)c1)c1ccccc1 + hydrogen atom ([H]) | 420 |
| C-C | C[Si](C)(C)C(=Nc1c[c]ncc1)c1ccccc1 + N[C]=O | 422 |
| C-N | C[Si](C)(C)C(=Nc1ccnc([C]=O)c1)c1ccccc1 + amino radical ([NH2]) | 441 |
| C-H | C[Si](C)(C)C(=Nc1c[c]nc(C(N)=O)c1)c1ccccc1 + hydrogen atom ([H]) | 453 |
| C-H | C[Si](C)(C)C(=Nc1ccnc(C(N)=O)c1)c1c[c]ccc1 + hydrogen atom ([H]) | 471 |
| C-H | C[Si](C)(C)C(=Nc1ccnc(C(N)=O)c1)c1[c]cccc1 + hydrogen atom ([H]) | 471 |
| C-H | C[Si](C)(C)C(=Nc1ccnc(C(N)=O)c1)c1cc[c]cc1 + hydrogen atom ([H]) | 472 |
| C-H | C[Si](C)(C)C(=Nc1[c]cnc(C(N)=O)c1)c1ccccc1 + hydrogen atom ([H]) | 482 |
| C-H | C[Si](C)(C)C(=Nc1[c]c(C(N)=O)ncc1)c1ccccc1 + hydrogen atom ([H]) | 484 |
| N-H | C[Si](C)(C)C(=Nc1ccnc(C([NH])=O)c1)c1ccccc1 + hydrogen atom ([H]) | 487 |

### C[Si](C)(C)C(=O)c1cc(C(C2CCCC2)S(C)(=O)=O)ncn1

| bond | radicals formed | enthalpy of homolysis (kJ/mol) |
| --- | --- | --- |
| C-S | C[Si](C)(C)C(=O)c1cc([CH]C2CCCC2)ncn1 + C[S](=O)=O | 247 |
| C-S | C[Si](C)(C)C(=O)c1cc(C(C2CCCC2)[S](=O)=O)ncn1 + methyl radical ([CH3]) | 300 |
| C-C | C[Si](C)(C)C(=O)c1cc([CH]S(C)(=O)=O)ncn1 + [CH]1CCCC1 | 343 |
| C-Si | C[Si](C)C + CS(=O)(=O)C(c1cc([C]=O)ncn1)C1CCCC1 | 346 |
| C-C | C[Si](C)(C)[C]=O + CS(=O)(=O)C(c1c[c]ncn1)C1CCCC1 | 355 |
| C-Si | methyl radical ([CH3]) + C[Si](C)C(=O)c1cc(C(C2CCCC2)S(C)(=O)=O)ncn1 | 375 |
| C-H | C[Si](C)(C)C(=O)c1cc([C](C2CCCC2)S(C)(=O)=O)ncn1 + hydrogen atom ([H]) | 390 |
| C-H | C[Si](C)(C)C(=O)c1cc(C([C]2CCCC2)S(C)(=O)=O)ncn1 + hydrogen atom ([H]) | 391 |
| C-H | C[Si](C)(C)C(=O)c1cc(C(C2C[CH]CC2)S(C)(=O)=O)ncn1 + hydrogen atom ([H]) | 403 |
| C-H | C[Si](C)(C)C(=O)c1cc(C(C2[CH]CCC2)S(C)(=O)=O)ncn1 + hydrogen atom ([H]) | 405 |
| C-C | C[Si](C)(C)C(=O)c1c[c]ncn1 + CS(=O)(=O)[CH]C1CCCC1 | 415 |
| C-H | [CH2][Si](C)(C)C(=O)c1cc(C(C2CCCC2)S(C)(=O)=O)ncn1 + hydrogen atom ([H]) | 421 |
| C-H | [CH2]S(=O)(=O)C(c1cc(C(=O)[Si](C)(C)C)ncn1)C1CCCC1 + hydrogen atom ([H]) | 437 |
| C-H | C[Si](C)(C)C(=O)c1cc(C(C2CCCC2)S(C)(=O)=O)n[c]n1 + hydrogen atom ([H]) | 456 |
| C-H | C[Si](C)(C)C(=O)c1[c]c(C(C2CCCC2)S(C)(=O)=O)ncn1 + hydrogen atom ([H]) | 488 |

### C[Si](C)(C)C(C(=O)c1cnns1)c1c(F)cnnc1C(F)(F)F

| bond | radicals formed | enthalpy of homolysis (kJ/mol) |
| --- | --- | --- |
| C-C | C[Si](C)(C)[CH]c1c(F)cnnc1C(F)(F)F + O=[C]c1cnns1 | 316 |
| C-Si | C[Si](C)C + O=C([CH]c1c(F)cnnc1C(F)(F)F)c1cnns1 | 355 |
| C-H | C[Si](C)(C)[C](C(=O)c1cnns1)c1c(F)cnnc1C(F)(F)F + hydrogen atom ([H]) | 387 |
| C-Si | methyl radical ([CH3]) + C[Si](C)C(C(=O)c1cnns1)c1c(F)cnnc1C(F)(F)F | 392 |
| C-C | C[Si](C)(C)[CH]C(=O)c1cnns1 + Fc1[c]c(C(F)(F)F)nnc1 | 408 |
| C-H | [CH2][Si](C)(C)C(C(=O)c1cnns1)c1c(F)cnnc1C(F)(F)F + hydrogen atom ([H]) | 422 |
| C-C | C[Si](C)(C)C(C(=O)c1cnns1)c1[c]nncc1F + F[C](F)F | 425 |
| C-C | C[Si](C)(C)C([C]=O)c1c(F)cnnc1C(F)(F)F + [c]1cnns1 | 426 |
| C-H | C[Si](C)(C)C(C(=O)c1cnns1)c1c(F)[c]nnc1C(F)(F)F + hydrogen atom ([H]) | 463 |
| C-H | C[Si](C)(C)C(C(=O)c1[c]nns1)c1c(F)cnnc1C(F)(F)F + hydrogen atom ([H]) | 484 |
| C-F | C[Si](C)(C)C(C(=O)c1cnns1)c1c(F)cnnc1[C](F)F + fluorine atom ([F]) | 505 |
| C-F | C[Si](C)(C)C(C(=O)c1cnns1)c1[c]cnnc1C(F)(F)F + fluorine atom ([F]) | 512 |

### C[Si](C)(C)C(O)Cc1ccnc(N)c1C(=O)O

| bond | radicals formed | enthalpy of homolysis (kJ/mol) |
| --- | --- | --- |
| C-C | C[Si](C)(C)[CH]O + [CH2]c1ccnc(N)c1C(=O)O | 295 |
| C-Si | C[Si](C)C + Nc1nccc(C[CH]O)c1C(=O)O | 340 |
| C-H | C[Si](C)(C)[C](O)Cc1ccnc(N)c1C(=O)O + hydrogen atom ([H]) | 361 |
| C-O | C[Si](C)(C)[CH]Cc1ccnc(N)c1C(=O)O + hydroxyl radical ([OH]) | 371 |
| C-H | C[Si](C)(C)C(O)[CH]c1ccnc(N)c1C(=O)O + hydrogen atom ([H]) | 371 |
| C-Si | methyl radical ([CH3]) + C[Si](C)C(O)Cc1ccnc(N)c1C(=O)O | 392 |
| O-H | C[Si](C)(C)C([O])Cc1ccnc(N)c1C(=O)O + hydrogen atom ([H]) | 396 |
| N-H | C[Si](C)(C)C(O)Cc1ccnc([NH])c1C(=O)O + hydrogen atom ([H]) | 396 |
| C-C | [CH2]C(O)[Si](C)(C)C + Nc1ncc[c]c1C(=O)O | 409 |
| C-H | [CH2][Si](C)(C)C(O)Cc1ccnc(N)c1C(=O)O + hydrogen atom ([H]) | 424 |
| C-O | C[Si](C)(C)C(O)Cc1ccnc(N)c1[C]=O + hydroxyl radical ([OH]) | 440 |
| C-C | C[Si](C)(C)C(O)Cc1[c]c(N)ncc1 + O=[C]O | 441 |
| C-N | C[Si](C)(C)C(O)Cc1ccn[c]c1C(=O)O + amino radical ([NH2]) | 444 |
| O-H | C[Si](C)(C)C(O)Cc1ccnc(N)c1C([O])=O + hydrogen atom ([H]) | 446 |
| C-H | C[Si](C)(C)C(O)Cc1c[c]nc(N)c1C(=O)O + hydrogen atom ([H]) | 448 |
| C-H | C[Si](C)(C)C(O)Cc1[c]cnc(N)c1C(=O)O + hydrogen atom ([H]) | 475 |

### C[Si](C)(C)C1(CCO)CCC(NC(=O)NC2CCCOCC2)C1

| bond | radicals formed | enthalpy of homolysis (kJ/mol) |
| --- | --- | --- |
| C-C | C[Si](C)(C)[C]1CCC(NC(=O)NC2CCCOCC2)C1 + [CH2]CO | 347 |
| C-Si | C[Si](C)C + O=C(NC1CCCOCC1)NC1CC[C](CCO)C1 | 352 |
| C-C | [CH2]C1([Si](C)(C)C)CCC(NC(=O)NC2CCCOCC2)C1 + [CH2]O | 353 |
| C-N | C[Si](C)(C)C1(CCO)C[CH]CC1 + [NH]C(=O)NC1CCCOCC1 | 383 |
| C-N | C[Si](C)(C)C1(CCO)CCC(NC([NH])=O)C1 + [CH]1CCCOCC1 | 385 |
| C-H | C[Si](C)(C)C1(CCO)CC[C](NC(=O)NC2CCCOCC2)C1 + hydrogen atom ([H]) | 395 |
| C-Si | methyl radical ([CH3]) + C[Si](C)C1(CCO)CCC(NC(=O)NC2CCCOCC2)C1 | 398 |
| C-H | C[Si](C)(C)C1(CCO)CCC(NC(=O)NC2CC[CH]OCC2)C1 + hydrogen atom ([H]) | 399 |
| C-H | C[Si](C)(C)C1(C[CH]O)CCC(NC(=O)NC2CCCOCC2)C1 + hydrogen atom ([H]) | 400 |
| C-H | C[Si](C)(C)C1([CH]CO)CCC(NC(=O)NC2CCCOCC2)C1 + hydrogen atom ([H]) | 401 |
| C-N | C[Si](C)(C)C1(CCO)CCC([NH])C1 + O=[C]NC1CCCOCC1 | 406 |
| C-H | C[Si](C)(C)C1(CCO)[CH]C(NC(=O)NC2CCCOCC2)CC1 + hydrogen atom ([H]) | 406 |
| C-N | C[Si](C)(C)C1(CCO)CCC(N[C]=O)C1 + [NH]C1CCCOCC1 | 407 |
| C-H | C[Si](C)(C)C1(CCO)CCC(NC(=O)N[C]2CCCOCC2)C1 + hydrogen atom ([H]) | 408 |
| C-H | C[Si](C)(C)C1(CCO)CCC(NC(=O)NC2C[CH]COCC2)C1 + hydrogen atom ([H]) | 408 |
| C-H | C[Si](C)(C)C1(CCO)CCC(NC(=O)NC2C[CH]OCCC2)C1 + hydrogen atom ([H]) | 409 |
| C-H | C[Si](C)(C)C1(CCO)[CH]CC(NC(=O)NC2CCCOCC2)C1 + hydrogen atom ([H]) | 411 |
| C-H | C[Si](C)(C)C1(CCO)C[CH]C(NC(=O)NC2CCCOCC2)C1 + hydrogen atom ([H]) | 416 |
| C-H | C[Si](C)(C)C1(CCO)CCC(NC(=O)NC2[CH]CCOCC2)C1 + hydrogen atom ([H]) | 418 |
| C-H | C[Si](C)(C)C1(CCO)CCC(NC(=O)NC2[CH]COCCC2)C1 + hydrogen atom ([H]) | 422 |
| N-H | C[Si](C)(C)C1(CCO)CCC([N]C(=O)NC2CCCOCC2)C1 + hydrogen atom ([H]) | 429 |
| C-H | [CH2][Si](C)(C)C1(CCO)CCC(NC(=O)NC2CCCOCC2)C1 + hydrogen atom ([H]) | 433 |
| N-H | C[Si](C)(C)C1(CCO)CCC(NC(=O)[N]C2CCCOCC2)C1 + hydrogen atom ([H]) | 434 |
| O-H | C[Si](C)(C)C1(CC[O])CCC(NC(=O)NC2CCCOCC2)C1 + hydrogen atom ([H]) | 450 |